Distorted molecules: calculated positions (bohr), displacements from the relaxed shape (bohr), forces (hartree/bohr, ±0.00018) and work on the way back, half of force times distance (hartree); atoms in the order of the SMILES, hydrogens last

COC(=O)[C@H]1C(=O)NC(=O)[C@@H]1OC

22
positions, displacements, forces, work
C -2.992 0.037 -6.398 0.028 -0.014 0.003 -0.0263 0.0056 0.0110 0.0004
O -2.734 1.008 -3.850 -0.046 0.025 0.025 0.0164 -0.0283 0.0011 0.0007
C -1.255 -0.517 -2.384 -0.053 -0.080 0.043 -0.0028 0.0387 -0.0165 0.0018
O -0.090 -2.313 -3.074 0.022 -0.006 0.051 0.0000 -0.0176 -0.0101 0.0002
C -1.053 0.582 0.184 0.047 0.011 -0.056 -0.0394 0.0043 0.0178 0.0014
C -3.202 -0.571 1.834 -0.002 0.012 -0.019 -0.0190 -0.0056 0.0147 0.0002
O -5.416 -0.896 1.300 -0.046 0.017 0.018 0.0283 0.0056 0.0017 0.0006
N -2.135 -1.171 4.198 -0.006 -0.017 0.028 0.0351 0.0221 -0.0580 0.0011
C 0.495 -0.746 4.271 0.048 -0.030 -0.046 -0.0155 -0.0040 0.0432 0.0013
O 1.722 -0.866 6.239 0.015 0.008 0.037 -0.0124 0.0015 -0.0408 0.0008
C 1.264 -0.059 1.580 -0.066 -0.009 -0.062 0.0527 -0.0090 0.0154 0.0022
O 2.956 2.004 1.607 -0.034 0.007 0.048 0.0092 0.0005 -0.0042 0.0003
C 5.550 1.320 2.116 0.021 0.002 -0.016 -0.0249 -0.0160 0.0038 0.0003
H -4.275 1.392 -7.249 0.012 0.014 0.059 0.0006 -0.0024 -0.0043 0.0001
H -1.241 -0.013 -7.396 -0.030 0.006 -0.027 0.0134 -0.0007 -0.0023 0.0002
H -3.876 -1.832 -6.347 -0.033 -0.003 0.004 0.0043 0.0043 -0.0006 0.0001
H -1.383 2.643 0.155 0.009 0.033 -0.072 0.0029 -0.0093 -0.0009 0.0001
H -3.130 -1.768 5.609 0.032 0.023 -0.029 -0.0214 -0.0132 0.0316 0.0010
H 2.230 -1.757 0.774 0.050 -0.004 -0.048 -0.0095 0.0091 0.0020 0.0003
H 6.183 -0.104 0.789 -0.018 0.004 -0.007 0.0017 -0.0014 -0.0062 0.0000
H 5.738 0.569 3.998 0.049 -0.031 -0.054 -0.0020 -0.0043 0.0083 0.0002
H 6.670 2.964 2.015 0.026 -0.061 0.087 0.0084 0.0201 -0.0069 0.0008

Sum of the work: 0.0140 hartree. Energy above the relaxed shape: 0.0141 hartree

CO[C@H]1C(=O)OC[C@H]1C1CCC1

26
positions, displacements, forces, work
C -3.508 -2.379 -4.398 -0.050 -0.027 0.061 0.0311 -0.0009 -0.0511 0.0023
O -2.440 -0.892 -2.556 0.000 -0.027 -0.086 -0.0014 0.0180 0.0371 0.0018
C 0.178 -0.457 -2.733 -0.008 0.013 -0.024 -0.0015 -0.0219 0.0024 0.0002
C 0.615 1.360 -4.866 -0.053 -0.048 -0.005 0.0141 0.0153 -0.0150 0.0007
O 0.850 0.957 -7.100 0.004 -0.015 -0.026 -0.0052 0.0048 0.0200 0.0003
O 0.762 3.736 -3.836 -0.029 -0.035 0.061 0.0046 0.0003 -0.0449 0.0014
C 0.484 3.712 -1.242 0.009 0.017 -0.048 -0.0074 0.0162 0.0379 0.0008
C 1.111 1.040 -0.429 -0.017 0.046 -0.002 -0.0004 -0.0200 0.0004 0.0005
C 0.063 0.208 2.110 -0.020 0.024 0.014 0.0234 -0.0061 -0.0138 0.0004
C 0.854 -2.405 3.205 -0.028 0.003 0.031 0.0156 0.0056 -0.0249 0.0006
C 0.951 -1.148 5.735 0.009 0.035 -0.088 0.0136 -0.0217 0.0648 0.0032
C 1.210 1.397 4.510 0.034 -0.017 -0.002 -0.0167 0.0267 -0.0061 0.0005
H -3.185 -1.439 -6.294 0.090 -0.027 -0.013 -0.0121 -0.0123 0.0156 0.0005
H -2.541 -4.213 -4.539 -0.038 -0.032 0.012 -0.0030 -0.0004 0.0031 -0.0001
H -5.451 -2.646 -4.008 -0.010 -0.010 0.008 -0.0176 0.0003 0.0042 -0.0001
H 1.149 -2.280 -3.092 -0.022 -0.029 -0.037 -0.0008 0.0095 0.0037 0.0002
H -1.502 4.213 -0.778 -0.017 0.065 -0.024 0.0107 -0.0038 0.0004 0.0002
H 1.746 5.175 -0.376 0.028 0.062 0.010 -0.0099 -0.0133 -0.0095 0.0006
H 3.172 0.769 -0.435 -0.018 -0.044 -0.033 -0.0024 0.0042 0.0015 0.0001
H -1.932 0.286 2.072 0.040 -0.047 -0.012 -0.0227 0.0060 0.0021 0.0006
H -0.345 -3.994 2.882 0.024 0.013 0.024 -0.0109 -0.0094 0.0002 0.0002
H 2.738 -2.890 2.506 -0.046 0.010 -0.041 0.0006 0.0002 0.0019 0.0001
H -0.825 -1.407 6.785 0.046 -0.033 0.014 0.0013 0.0059 -0.0074 0.0001
H 2.434 -1.749 7.182 -0.006 -0.002 0.070 -0.0142 0.0073 -0.0228 0.0008
H 0.192 3.051 5.273 0.015 0.037 -0.056 0.0048 -0.0089 0.0010 0.0002
H 3.153 1.952 4.199 -0.004 0.028 -0.035 0.0064 -0.0014 -0.0009 0.0000

Sum of the work: 0.0160 hartree. Energy above the relaxed shape: 0.0158 hartree

CP(C)[C@H](CC=O)CC(N)=O

25
positions, displacements, forces, work
C 2.617 -1.167 3.808 -0.027 0.003 0.022 -0.0064 -0.0071 -0.0284 0.0002
P 0.929 -3.034 1.309 0.017 0.017 -0.138 0.0143 -0.0141 0.0348 0.0024
C -1.878 -3.723 3.216 0.091 -0.071 -0.081 -0.0352 0.0165 0.0258 0.0032
C -0.097 -0.426 -0.579 0.142 0.047 0.055 -0.0460 -0.0031 -0.0446 0.0046
C -2.043 -1.400 -2.672 0.046 0.127 -0.104 -0.0014 -0.0795 0.0337 0.0068
C -3.430 0.500 -4.057 0.049 0.044 -0.008 0.0079 0.0525 -0.0023 -0.0014
O -3.168 2.810 -3.681 0.120 0.100 0.032 -0.0143 -0.0426 -0.0125 0.0032
C 2.088 0.778 -2.000 0.062 -0.048 -0.055 0.0117 0.0303 -0.0183 -0.0001
C 2.802 3.283 -0.721 -0.014 -0.013 -0.002 0.0293 0.0021 0.0075 0.0002
N 1.075 5.172 -0.884 0.033 0.034 -0.052 -0.0213 -0.0574 -0.0334 0.0005
O 4.853 3.552 0.379 -0.015 -0.040 0.097 -0.0240 -0.0025 -0.0119 0.0003
H 3.277 -2.336 5.295 0.008 0.087 0.000 0.0043 -0.0143 0.0132 0.0006
H 4.222 -0.395 2.843 -0.079 -0.093 -0.087 0.0112 0.0090 -0.0004 0.0008
H 1.487 0.343 4.566 0.024 0.026 -0.029 -0.0071 0.0062 0.0016 0.0000
H -1.524 -4.961 4.925 -0.043 -0.102 0.031 0.0044 0.0167 -0.0200 0.0013
H -3.411 -4.703 2.211 -0.038 -0.048 0.034 0.0071 0.0013 -0.0031 0.0002
H -2.818 -1.857 3.930 -0.026 0.048 -0.092 0.0186 -0.0305 -0.0090 0.0006
H -1.211 0.968 0.496 0.029 0.057 -0.033 0.0085 -0.0024 -0.0001 -0.0001
H -1.187 -2.880 -4.106 -0.053 -0.109 -0.187 -0.0103 0.0310 0.0261 0.0039
H -3.665 -2.758 -1.720 -0.116 -0.056 -0.029 0.0353 0.0332 -0.0199 0.0027
H -4.652 -0.295 -5.543 0.119 -0.031 -0.024 -0.0043 0.0097 -0.0001 0.0004
H 1.565 1.277 -4.038 0.016 0.040 -0.130 0.0055 -0.0096 0.0274 0.0019
H 3.829 -0.371 -2.051 0.149 0.032 -0.095 -0.0107 0.0027 0.0014 0.0008
H 1.449 6.694 0.016 -0.005 -0.135 0.099 0.0063 0.0431 0.0232 0.0018
H -0.643 4.791 -1.726 -0.029 -0.053 -0.008 0.0167 0.0086 0.0094 0.0005

Sum of the work: 0.0354 hartree. Energy above the relaxed shape: 0.0370 hartree

N=C(CCO)OCCCO

23
positions, displacements, forces, work
N -0.218 -0.940 3.348 0.081 0.169 -0.050 -0.0489 -0.0197 0.0633 0.0052
C -0.873 -1.993 1.336 -0.086 -0.103 0.162 0.0578 0.0434 -0.0752 0.0108
C -3.382 -2.702 0.276 -0.123 0.109 0.137 0.1798 -0.0354 -0.1487 0.0232
C -4.063 -1.290 -2.025 0.135 -0.123 0.018 -0.0225 0.0916 0.0238 0.0069
O -4.696 1.602 -1.382 0.039 0.277 -0.101 -0.1075 -0.1078 -0.0346 0.0153
O 1.118 -1.836 -0.812 0.125 0.060 -0.181 -0.0585 -0.0336 0.0435 0.0086
C 3.729 -1.376 -0.067 0.198 -0.093 -0.162 -0.0951 0.0587 0.0841 0.0190
C 3.776 1.533 0.550 -0.235 0.025 -0.097 0.1701 -0.0700 0.0040 0.0211
C 2.544 3.278 -1.066 0.123 -0.058 -0.177 -0.0411 -0.0068 0.1153 0.0125
O 0.153 3.295 0.074 0.227 -0.299 -0.024 -0.0904 0.0060 0.0634 0.0119
H -1.859 -1.150 4.661 0.009 0.112 0.175 0.0450 0.0096 -0.0321 0.0021
H -4.516 -2.951 1.527 0.147 -0.136 -0.117 -0.1471 -0.0169 0.1493 0.0184
H -2.802 -4.687 -0.354 0.203 0.057 0.185 -0.0174 0.0162 -0.0010 0.0014
H -2.640 -1.027 -3.379 0.175 0.181 0.196 0.0213 -0.0117 -0.0146 0.0006
H -5.782 -1.855 -2.844 0.176 0.111 -0.091 -0.0189 -0.0120 -0.0088 0.0019
H -3.236 2.249 -0.979 -0.079 0.026 0.086 0.1159 0.0520 0.0283 0.0027
H 3.990 -2.373 1.759 -0.061 0.058 0.038 0.0152 -0.0026 -0.0200 0.0009
H 4.600 -1.780 -1.695 -0.031 0.093 -0.158 0.0470 -0.0225 -0.0499 -0.0022
H 6.038 1.949 0.266 0.036 0.083 0.016 -0.0388 -0.0099 0.0027 0.0011
H 3.829 1.835 2.602 0.113 -0.066 -0.046 -0.0216 0.0069 -0.0102 0.0012
H 2.134 2.942 -2.834 -0.118 0.238 0.011 -0.0025 -0.0243 -0.0973 0.0033
H 3.378 4.952 -0.659 0.065 -0.242 0.233 0.0245 0.0612 -0.0059 0.0073
H -0.148 2.539 1.978 -0.046 -0.271 0.236 0.0335 0.0277 -0.0792 0.0139

Sum of the work: 0.1871 hartree. Energy above the relaxed shape: 0.1939 hartree

CS(=O)(=O)c1cccnc1C(F)(F)F

20
positions, displacements, forces, work
C -3.736 3.071 -1.375 0.035 0.096 -0.032 -0.0167 0.0027 0.0135 0.0004
S -0.611 3.513 -0.431 -0.005 0.099 -0.041 -0.0414 0.0243 0.1366 0.0015
O 0.809 4.137 -2.505 -0.077 0.024 0.019 0.0524 0.0271 -0.0728 0.0024
O -0.622 5.176 1.935 0.036 0.192 0.118 -0.0020 -0.0512 -0.0750 0.0094
C 0.367 0.497 0.606 -0.022 0.135 -0.078 0.0009 -0.0217 0.0057 0.0017
C 0.372 0.087 3.194 -0.031 0.043 -0.101 0.0252 -0.0342 0.0281 0.0025
C 1.375 -2.139 4.308 0.107 0.068 -0.006 -0.0132 -0.0166 -0.0543 0.0011
C 2.070 -4.184 2.664 -0.046 -0.122 -0.007 -0.0348 0.1111 0.0045 0.0060
N 1.930 -3.778 0.229 -0.186 0.012 0.062 0.0040 0.0025 -0.0462 0.0018
C 1.160 -1.566 -0.872 -0.107 0.076 -0.058 0.0217 -0.0161 0.0352 0.0028
C 1.526 -1.453 -3.711 0.103 0.121 -0.020 -0.1160 -0.1267 0.0417 0.0141
F -0.589 -0.629 -4.708 0.054 -0.112 -0.001 -0.0330 0.0294 -0.0148 0.0025
F 3.323 -0.455 -4.568 -0.103 -0.186 -0.106 0.1442 0.1126 -0.0486 0.0153
F 1.705 -3.834 -4.695 0.106 0.050 -0.053 -0.0086 -0.0202 0.0132 0.0013
H -4.863 2.365 0.225 -0.011 0.054 -0.046 0.0051 0.0067 -0.0055 -0.0003
H -3.893 1.781 -2.931 -0.038 0.117 -0.020 0.0053 -0.0052 -0.0069 0.0003
H -4.348 4.945 -1.962 0.072 0.103 -0.046 -0.0028 0.0001 0.0018 0.0001
H -0.142 1.488 4.506 0.084 -0.097 0.030 -0.0102 0.0216 0.0059 0.0014
H 1.384 -2.582 6.242 0.076 -0.077 -0.089 -0.0001 0.0094 0.0256 0.0015
H 2.823 -5.757 3.444 -0.012 0.085 0.073 0.0202 -0.0555 0.0123 0.0020

Sum of the work: 0.0679 hartree. Energy above the relaxed shape: 0.0652 hartree